Calculated heats of reaction (gas phase, 298.15 K, ±4 kJ/mol):

reaction                                                                                   heat of reaction (kJ/mol)  ΔG (kJ/mol)
CC(=O)Nc1cc(Cl)c(Cc2ccccc2)cn1 + Cl → CC(=O)Nc1ccc(Cc2ccccc2)cn1 + ClCl                    124.6                      120.6
O=C(CCl)Nc1ccc(Cc2ccccc2)cn1 + Cl → CC(=O)Nc1ccc(Cc2ccccc2)cn1 + ClCl                      110.1                      104.4
CC(=O)Nc1ncc(Cc2ccccc2)cc1Cl + Cl → CC(=O)Nc1ccc(Cc2ccccc2)cn1 + ClCl                      106.2                      100.3
CC(=O)Nc1ccc(Cc2ccc([N+](=O)[O-])cc2)cn1 + O → CC(=O)Nc1ccc(Cc2ccccc2)cn1 + O[N+](=O)[O-]  128.5                      121.5
CC(=O)Nc1cnc(Cc2ccccc2)cc1Cl + Cl → CC(=O)Nc1ccc(Cc2ccccc2)nc1 + ClCl                      122.7                      119.5
CC(=O)O + Nc1ccc(Cc2ccccc2)nc1 → CC(=O)Nc1ccc(Cc2ccccc2)nc1 + O                            -7.3                       -0.2
O=C(CCl)Nc1ccc(Cc2ccccc2)nc1 + Cl → CC(=O)Nc1ccc(Cc2ccccc2)nc1 + ClCl                      112.4                      107.0
CC(=O)Nc1ccc(Cc2ccccc2)nc1[N+](=O)[O-] + O → CC(=O)Nc1ccc(Cc2ccccc2)nc1 + O[N+](=O)[O-]    126.7                      118.4
CC(=O)Nc1ncc(Cl)cc1Cl + Cl → CC(=O)Nc1ccc(Cl)cn1 + ClCl                                    100.8                      96.0
O=C(CCl)Nc1ccc(Cl)cn1 + Cl → CC(=O)Nc1ccc(Cl)cn1 + ClCl                                    109.2                      104.4
CC(=O)Nc1cc([N+](=O)[O-])c(Cl)cn1 + O → CC(=O)Nc1ccc(Cl)cn1 + O[N+](=O)[O-]                89.8                       84.4
CC(=O)Nc1cc(Cl)c(Cl)cn1 + Cl → CC(=O)Nc1ccc(Cl)cn1 + ClCl                                  113.9                      111.3
CC(=O)Nc1cc(Cl)c(F)cn1 + Cl → CC(=O)Nc1ccc(F)cn1 + ClCl                                    111.0                      108.7
CC(=O)O + Nc1ccc(F)cn1 → CC(=O)Nc1ccc(F)cn1 + O                                            -8.7                       -3.5
CC(=O)Nc1ncc(F)cc1[N+](=O)[O-] + O → CC(=O)Nc1ccc(F)cn1 + O[N+](=O)[O-]                    90.2                       80.7
CC + O=CNc1ccc(F)cn1 → CC(=O)Nc1ccc(F)cn1 + C                                              -37.4                      -36.9